## Computed electron affinities of radicals (isolated molecules, 298.15 K, ±0.6 kcal/mol)

radical: anion, electron affinity (kcal/mol)
COC(=O)[CH]NC(=O)c1cccc(C(N)=O)c1: COC(=O)[CH-]NC(=O)c1cccc(C(N)=O)c1, 45.7
COC(=O)CNC(=O)c1cccc(C([NH])=O)c1: COC(=O)CNC(=O)c1cccc(C([NH-])=O)c1, 75.2
COC(=O)C[N]C(=O)c1cccc(C(N)=O)c1: COC(=O)C[N-]C(=O)c1cccc(C(N)=O)c1, 78.4